Computed conformers (isolated molecules, atoms numbered as in the SMILES, hydrogens last, ±0.4 kJ/mol)

O=C(O)CNC(=O)Cc1ccccc1:

| conformer | shape | energy above the lowest (kJ/mol) |
| --- | --- | --- |
| 1 | O1-C2-O3-H15 179°; O1-C2-C4-N5 121°; C2-C4-N5-C6 77°; C4-N5-C6-O7 -5°; N5-C6-C8-C9 4°; hydrogen bond O3-H···O7 1.75 Å | 0.0 |
| 2 | O1-C2-O3-H15 0°; O1-C2-C4-N5 -1°; C2-C4-N5-C6 -177°; C4-N5-C6-O7 0°; N5-C6-C8-C9 0° | 0.8 |
| 3 | O1-C2-O3-H15 -1°; O1-C2-C4-N5 6°; C2-C4-N5-C6 78°; C4-N5-C6-O7 14°; N5-C6-C8-C9 17° | 1.8 |
| 4 | O1-C2-O3-H15 0°; O1-C2-C4-N5 2°; C2-C4-N5-C6 -174°; C4-N5-C6-O7 -5°; N5-C6-C8-C9 -90° | 4.2 |
| 5 | O1-C2-O3-H15 0°; O1-C2-C4-N5 -1°; C2-C4-N5-C6 176°; C4-N5-C6-O7 4°; N5-C6-C8-C9 93° | 4.2 |

CC[C@@]1(NS(=O)(=O)c2nnno2)COCO[C@@H]1C(=O)O:

| conformer | shape | energy above the lowest (kJ/mol) |
| --- | --- | --- |
| 1 | C1-C2-C3-N4 175°; C2-C3-N4-S5 80°; C3-N4-S5-O6 -32°; N4-S5-C8-N9 -115°; O16-C17-C18-O19 -44°; C2 on C3 equatorial; N4 on C3 axial; C18 on C17 equatorial; hydrogen bond N4-H···O19 2.17 Å | 0.0 |
| 2 | C1-C2-C3-N4 176°; C2-C3-N4-S5 82°; C3-N4-S5-O6 -30°; N4-S5-C8-N9 66°; O16-C17-C18-O19 -42°; C2 on C3 equatorial; N4 on C3 axial; C18 on C17 equatorial; hydrogen bond N4-H···O19 2.18 Å | 3.3 |
| 3 | C1-C2-C3-N4 -66°; C2-C3-N4-S5 101°; C3-N4-S5-O6 -33°; N4-S5-C8-N9 -134°; O16-C17-C18-O19 -63°; C2 on C3 equatorial; N4 on C3 axial; C18 on C17 equatorial; hydrogen bond N4-H···O19 1.99 Å | 3.3 |
| 4 | C1-C2-C3-N4 173°; C2-C3-N4-S5 79°; C3-N4-S5-O6 -168°; N4-S5-C8-N9 68°; O16-C17-C18-O19 152°; C2 on C3 equatorial; N4 on C3 axial; C18 on C17 equatorial | 3.8 |
| 5 | C1-C2-C3-N4 171°; C2-C3-N4-S5 53°; C3-N4-S5-O6 156°; N4-S5-C8-N9 110°; O16-C17-C18-O19 160°; C2 on C3 equatorial; N4 on C3 axial; C18 on C17 equatorial | 7.6 |

CC[C@@]1(NS(=O)(=O)c2nnno2)COCO[C@H]1C(=O)O:

| conformer | shape | energy above the lowest (kJ/mol) |
| --- | --- | --- |
| 1 | C1-C2-C3-N4 66°; C2-C3-N4-S5 69°; C3-N4-S5-O6 167°; N4-S5-C8-N9 -39°; O16-C17-C18-O19 177°; C2 on C3 axial; N4 on C3 equatorial; C18 on C17 equatorial; hydrogen bond N4-H···O19 1.96 Å; hydrogen bond O20-H···O16 1.93 Å | 0.0 |
| 2 | C1-C2-C3-N4 57°; C2-C3-N4-S5 79°; C3-N4-S5-O6 -16°; N4-S5-C8-N9 -6°; O16-C17-C18-O19 179°; C2 on C3 axial; N4 on C3 equatorial; C18 on C17 equatorial; hydrogen bond N4-H···O19 1.95 Å | 2.3 |
| 3 | C1-C2-C3-N4 174°; C2-C3-N4-S5 67°; C3-N4-S5-O6 37°; N4-S5-C8-N9 124°; O16-C17-C18-O19 179°; C2 on C3 axial; N4 on C3 equatorial; C18 on C17 equatorial; hydrogen bond N4-H···O19 2.01 Å; hydrogen bond O20-H···O16 1.92 Å | 4.2 |
| 4 | C1-C2-C3-N4 175°; C2-C3-N4-S5 67°; C3-N4-S5-O6 166°; N4-S5-C8-N9 -23°; O16-C17-C18-O19 -179°; C2 on C3 axial; N4 on C3 equatorial; C18 on C17 equatorial; hydrogen bond N4-H···O19 2.01 Å; hydrogen bond O20-H···O16 1.93 Å | 4.5 |
| 5 | C1-C2-C3-N4 -71°; C2-C3-N4-S5 130°; C3-N4-S5-O6 -47°; N4-S5-C8-N9 37°; O16-C17-C18-O19 178°; hydrogen bond N4-H···O19 2.27 Å | 13.9 |

C[Si](C)(C)c1ccc(/C=N/[C@@H]2C[C@@H](Cl)SC[C@H]2O)cc1:

| conformer | shape | energy above the lowest (kJ/mol) |
| --- | --- | --- |
| 1 | C1-Si2-C5-C6 135°; C7-C8-C9-N10 1°; C9-N10-C11-C12 -111°; C16-C17-O18-H40 178°; N10 on C11 equatorial; Cl14 on C13 axial; O18 on C17 equatorial | 0.0 |
| 2 | C1-Si2-C5-C6 -99°; C7-C8-C9-N10 -180°; C9-N10-C11-C12 -111°; C16-C17-O18-H40 178°; N10 on C11 equatorial; Cl14 on C13 axial; O18 on C17 equatorial | 0.0 |
| 3 | C1-Si2-C5-C6 56°; C7-C8-C9-N10 -2°; C9-N10-C11-C12 -126°; C16-C17-O18-H40 41°; N10 on C11 axial; Cl14 on C13 equatorial; O18 on C17 axial | 4.9 |
| 4 | C1-Si2-C5-C6 169°; C7-C8-C9-N10 -2°; C9-N10-C11-C12 -125°; C16-C17-O18-H40 41°; N10 on C11 axial; Cl14 on C13 equatorial; O18 on C17 axial | 5.1 |
| 5 | C1-Si2-C5-C6 159°; C7-C8-C9-N10 -1°; C9-N10-C11-C12 -124°; C16-C17-O18-H40 40°; N10 on C11 axial; Cl14 on C13 equatorial; O18 on C17 axial | 5.4 |

O=S(=O)(NC#Cc1ccccc1)[C@@H]1CCc2ncncc2C1:

| conformer | shape | energy above the lowest (kJ/mol) |
| --- | --- | --- |
| 1 | O1-S2-N4-C5 55°; O1-S2-C13-C14 -177° | 0.0 |
| 2 | O1-S2-N4-C5 56°; O1-S2-C13-C14 -178° | 0.2 |
| 3 | O1-S2-N4-C5 56°; O1-S2-C13-C14 -177° | 0.9 |
| 4 | O1-S2-N4-C5 35°; O1-S2-C13-C14 179° | 0.9 |
| 5 | O1-S2-N4-C5 36°; O1-S2-C13-C14 179° | 1.0 |

O=S(=O)(c1ncccn1)[C@@H]1CCNN1:

| conformer | shape | energy above the lowest (kJ/mol) |
| --- | --- | --- |
| 1 | O1-S2-C4-N5 156°; O1-S2-C10-C11 71° | 0.0 |
| 2 | O1-S2-C4-N5 65°; O1-S2-C10-C11 33° | 1.9 |
| 3 | O1-S2-C4-N5 -174°; O1-S2-C10-C11 -64° | 2.2 |
| 4 | O1-S2-C4-N5 147°; O1-S2-C10-C11 168° | 3.5 |